Computed bond dissociation enthalpies (gas phase, 298.15 K, some bonds left out, ±2 kJ/mol)

CC(C)C(C)(C)CCc1ccccc1

bond	radicals formed	bond dissociation enthalpy (kJ/mol)
C-H	CC(C)C(C)(C)CCc1cc[c]cc1 + hydrogen atom, [H]	472
C-H	CC(C)C(C)(C)CCc1[c]cccc1 + hydrogen atom, [H]	471
C-H	CC(C)C(C)(C)CCc1c[c]ccc1 + hydrogen atom, [H]	470
C-C	[CH2]CC(C)(C)C(C)C + phenyl radical, [c]1ccccc1	428
C-H	[CH2]C(C)(CCc1ccccc1)C(C)C + hydrogen atom, [H]	425
C-H	[CH2]C(C)C(C)(C)CCc1ccccc1 + hydrogen atom, [H]	423
C-H	CC(C)C(C)(C)[CH]Cc1ccccc1 + hydrogen atom, [H]	415
C-H	C[C](C)C(C)(C)CCc1ccccc1 + hydrogen atom, [H]	401
C-H	CC(C)C(C)(C)C[CH]c1ccccc1 + hydrogen atom, [H]	370
C-C	methyl radical, [CH3] + C[CH]C(C)(C)CCc1ccccc1	359
C-C	C[C](CCc1ccccc1)C(C)C + methyl radical, [CH3]	357
C-C	C[C](C)C(C)C + [CH2]Cc1ccccc1	356
C-C	isopropyl radical, C[CH]C + C[C](C)CCc1ccccc1	340
C-C	[CH2]C(C)(C)C(C)C + benzyl radical, [CH2]c1ccccc1	321

C(=Nc1ccccc1)C1CCCCCNC1

bond	radicals formed	bond dissociation enthalpy (kJ/mol)
C-H	[c]1ccc(N=CC2CCCCCNC2)cc1 + hydrogen atom, [H]	473
C-H	[c]1ccccc1N=CC1CCCCCNC1 + hydrogen atom, [H]	473
C-H	[c]1cccc(N=CC2CCCCCNC2)c1 + hydrogen atom, [H]	470
C-H	[C](=Nc1ccccc1)C1CCCCCNC1 + hydrogen atom, [H]	405
C-H	[CH]1CCCCNCC1C=Nc1ccccc1 + hydrogen atom, [H]	403
C-H	[CH]1CCCC(C=Nc2ccccc2)CNC1 + hydrogen atom, [H]	402
C-H	[CH]1CCCNCC(C=Nc2ccccc2)C1 + hydrogen atom, [H]	398
C-H	[CH]1CCNCC(C=Nc2ccccc2)CC1 + hydrogen atom, [H]	396
N-H	C(=Nc1ccccc1)C1CCCCC[N]C1 + hydrogen atom, [H]	385
C-H	[CH]1NCCCCCC1C=Nc1ccccc1 + hydrogen atom, [H]	382
C-N	[N]=CC1CCCCCNC1 + phenyl radical, [c]1ccccc1	378
C-H	[CH]1CCCCC(C=Nc2ccccc2)CN1 + hydrogen atom, [H]	375
C-C	[CH]=Nc1ccccc1 + [CH]1CCCCCNC1	360
C-H	C(=Nc1ccccc1)[C]1CCCCCNC1 + hydrogen atom, [H]	339

CC(C)C1CC(C(F)(F)F)C(=O)O1

bond	radicals formed	bond dissociation enthalpy (kJ/mol)
C-F	CC(C)C1CC([C](F)F)C(=O)O1 + fluorine atom, [F]	530
C-H	[CH2]C(C)C1CC(C(F)(F)F)C(=O)O1 + hydrogen atom, [H]	428
C-H	CC(C)C1[CH]C(C(F)(F)F)C(=O)O1 + hydrogen atom, [H]	418
C-H	C[C](C)C1CC(C(F)(F)F)C(=O)O1 + hydrogen atom, [H]	410
C-H	CC(C)C1C[C](C(F)(F)F)C(=O)O1 + hydrogen atom, [H]	407
C-H	CC(C)[C]1CC(C(F)(F)F)C(=O)O1 + hydrogen atom, [H]	405
C-C	CC(C)C1C[CH]C(=O)O1 + F[C](F)F	384
C-C	methyl radical, [CH3] + C[CH]C1CC(C(F)(F)F)C(=O)O1	376
C-C	isopropyl radical, C[CH]C + O=C1O[CH]CC1C(F)(F)F	373

C#CCCCC(=O)O

bond	radicals formed	bond dissociation enthalpy (kJ/mol)
C-H	[C]#CCCCC(=O)O + hydrogen atom, [H]	557
C-C	[C]#C + [CH2]CCC(=O)O	527
O-H	C#CCCCC([O])=O + hydrogen atom, [H]	460
C-O	C#CCCC[C]=O + hydroxyl radical, [OH]	459
C-H	C#CC[CH]CC(=O)O + hydrogen atom, [H]	422
C-H	C#CCC[CH]C(=O)O + hydrogen atom, [H]	398
C-C	C#CCC[CH2] + O=[C]O	393
C-H	C#C[CH]CCC(=O)O + hydrogen atom, [H]	375
C-C	C#CC[CH2] + [CH2]C(=O)O	367
C-C	C#C[CH2] + [CH2]CC(=O)O	332

O=C(O)C1CCCC(C(=O)O)O1

bond	radicals formed	bond dissociation enthalpy (kJ/mol)
O-H	[O]C(=O)C1CCCC(C(=O)O)O1 + hydrogen atom, [H]	464
C-O	O=[C]C1CCCC(C(=O)O)O1 + hydroxyl radical, [OH]	458
C-H	O=C(O)C1[CH]CCC(C(=O)O)O1 + hydrogen atom, [H]	423
C-H	O=C(O)C1C[CH]CC(C(=O)O)O1 + hydrogen atom, [H]	417
C-C	O=[C]O + O=C(O)C1CCC[CH]O1	367

CC(C)c1ccc2nc(F)[nH]c2c1

bond	radicals formed	bond dissociation enthalpy (kJ/mol)
C-F	CC(C)c1ccc2n[c][nH]c2c1 + fluorine atom, [F]	543
C-H	CC(C)c1c[c]c2nc(F)[nH]c2c1 + hydrogen atom, [H]	479
C-H	CC(C)c1[c]c2[nH]c(F)nc2cc1 + hydrogen atom, [H]	474
C-H	CC(C)c1[c]cc2nc(F)[nH]c2c1 + hydrogen atom, [H]	470
C-H	[CH2]C(C)c1ccc2nc(F)[nH]c2c1 + hydrogen atom, [H]	424
C-C	isopropyl radical, C[CH]C + Fc1nc2cc[c]cc2[nH]1	423
N-H	CC(C)c1ccc2c(c1)[N]C(F)=N2 + hydrogen atom, [H]	393
C-H	C[C](C)c1ccc2nc(F)[nH]c2c1 + hydrogen atom, [H]	363
C-C	methyl radical, [CH3] + C[CH]c1ccc2nc(F)[nH]c2c1	319